**Bonds broken and formed, computed (isolated molecules, 298.15 K, bond dissociation enthalpies in kJ/mol, from a machine-learned potential, ±1.9 kJ/mol)**

CSC1CCOC1=O + [H][H] (hydrogen) -> O=C1CCCO1 + CS (methanethiol); broken C-S in CSC1CCOC1=O 285, H-H in [H][H] (hydrogen) 435; formed C-H in O=C1CCCO1 399, S-H in CS (methanethiol) 360; ΔH 720 - 759 = -39 kJ/mol